Conformers (computed, isolated molecules, atoms numbered as in the SMILES, hydrogens last, from a machine-learned potential, ±0.1 kcal/mol)

**COS(=O)(=O)OCc1ccc(C)cc1**

conformer: shape | ΔE (kcal/mol)
1: C1-O2-S3-O4 -44°; O2-S3-O6-C7 68°; S3-O6-C7-C8 -95°; O6-C7-C8-C9 -72° | 0.00
2: C1-O2-S3-O4 176°; O2-S3-O6-C7 -73°; S3-O6-C7-C8 169°; O6-C7-C8-C9 66° | 1.17
3: C1-O2-S3-O4 -174°; O2-S3-O6-C7 72°; S3-O6-C7-C8 116°; O6-C7-C8-C9 102° | 1.42
4: C1-O2-S3-O4 -72°; O2-S3-O6-C7 -85°; S3-O6-C7-C8 72°; O6-C7-C8-C9 72° | 2.20
5: C1-O2-S3-O4 176°; O2-S3-O6-C7 176°; S3-O6-C7-C8 -177°; O6-C7-C8-C9 -80° | 2.24

**COS(=O)(=O)OCc1ccccc1**

1: C1-O2-S3-O4 -44°; O2-S3-O6-C7 69°; S3-O6-C7-C8 -94°; O6-C7-C8-C9 105° | 0.00
2: C1-O2-S3-O4 -174°; O2-S3-O6-C7 72°; S3-O6-C7-C8 -179°; O6-C7-C8-C9 109° | 1.08
3: C1-O2-S3-O4 41°; O2-S3-O6-C7 -71°; S3-O6-C7-C8 -112°; O6-C7-C8-C9 84° | 1.40
4: C1-O2-S3-O4 62°; O2-S3-O6-C7 -85°; S3-O6-C7-C8 72°; O6-C7-C8-C9 70° | 2.15
5: C1-O2-S3-O4 -175°; O2-S3-O6-C7 -173°; S3-O6-C7-C8 178°; O6-C7-C8-C9 92° | 2.21

**COS(=O)(=O)OCc1ccco1**

1: C1-O2-S3-O4 -178°; O2-S3-O6-C7 70°; S3-O6-C7-C8 -160°; O6-C7-C8-C9 -105° | 0.00
2: C1-O2-S3-O4 44°; O2-S3-O6-C7 -70°; S3-O6-C7-C8 164°; O6-C7-C8-C9 105° | 0.01
3: C1-O2-S3-O4 60°; O2-S3-O6-C7 -86°; S3-O6-C7-C8 67°; O6-C7-C8-C9 -106° | 1.49

**COS(=O)(=O)OCc1cccs1**

1: C1-O2-S3-O4 -177°; O2-S3-O6-C7 80°; S3-O6-C7-C8 -76°; O6-C7-C8-C9 101° | 0.00
2: C1-O2-S3-O4 -177°; O2-S3-O6-C7 70°; S3-O6-C7-C8 -104°; O6-C7-C8-C9 -83° | 0.69
3: C1-O2-S3-O4 -175°; O2-S3-O6-C7 71°; S3-O6-C7-C8 -166°; O6-C7-C8-C9 -105° | 0.99
4: C1-O2-S3-O4 177°; O2-S3-O6-C7 -72°; S3-O6-C7-C8 162°; O6-C7-C8-C9 93° | 1.02
5: C1-O2-S3-O4 -176°; O2-S3-O6-C7 73°; S3-O6-C7-C8 -170°; O6-C7-C8-C9 103° | 1.27